# Isomers, computed (isolated molecules, 298.15 K, ±2 kJ/mol)

## C10H9NO2

isomer: ΔH relative to the lowest isomer listed (kJ/mol)
N#Cc1ccc(CCC(=O)O)cc1: 0.0
N#C[C@@H](CC(=O)O)c1ccccc1: 13.8
N#C[C@@H](Cc1ccccc1)C(=O)O: 26.6
N#Cc1ccc(CCOC=O)cc1: 62.8
N#CCC(=O)OCc1ccccc1: 65.6
N#CCOC(=O)Cc1ccccc1: 75.2
N#Cc1ccc(CC(=O)CO)cc1: 88.2
N#Cc1ccc(/C=C\OCO)cc1: 149.6
C#CCC(=O)OCc1ccncc1: 229.5
N#CCO/C=C\Oc1ccccc1: 244.4
C=C[C@@H](C#N)O/C=C/c1ccco1: 305.8
C=C/C=C/c1ccc([N+](=O)[O-])cc1: 387.5

## C4H6N2O3S

O=C(O)NC(=S)N[C@@H]1CO1: 0.0
Cc1nc(S(N)(=O)=O)co1: 39.3
CS(=O)(=O)c1nc(O)c[nH]1: 46.6
CC(=O)ONC(=S)NC=O: 74.2
CS(=O)(=O)c1cc(O)[nH]n1: 100.6
CS(=O)(=O)c1nc(N)co1: 101.1
CS(=O)(=O)c1cc(N)on1: 170.4
CS(=O)(=O)/C(CC#N)=N/O: 230.3
NC(=O)[C@@H]1CS[C@H]1[N+](=O)[O-]: 243.2
O=C1C[C@@H]([N+](=O)[O-])CN1S: 254.5
CC(=O)NCC(=S)[N+](=O)[O-]: 284.4
CS[C@@](O)(C#N)C[N+](=O)[O-]: 309.3